## Torsional energies (computed, gas phase, the rest relaxed at each angle, atoms numbered as in the SMILES, hydrogens last, ±0.4 kJ/mol)

### C=C=CCC(F)F

C3-C4-C5-F6 angle (degrees)	torsional energy (kJ/mol)
0	20.2
30	10.2
60	3.3
90	7.7
120	15.2
150	8.0
180	0.0
210	8.0
240	15.2
270	7.7
300	3.3
330	10.2

### CC#CCC=S

C3-C4-C5-S6 angle (degrees)	torsional energy (kJ/mol)
0	2.4
30	6.7
60	11.7
90	5.8
120	0.3
150	1.1
180	3.7
210	1.1
240	0.3
270	5.8
300	11.7
330	6.7

### C=C(C)N1C=CCC1

C1-C2-N4-C5 angle (degrees)	torsional energy (kJ/mol)
0	14.2
30	13.6
60	21.3
90	28.1
120	12.4
150	0.5
180	1.1
210	0.5
240	12.4
270	28.1
300	21.3
330	13.6

### N#C[C@@H](N)CF

C2-C3-C5-F6 angle (degrees)	torsional energy (kJ/mol)
0	21.7
30	10.4
60	3.4
90	11.6
120	17.3
150	8.9
180	7.7
210	21.2
240	25.3
270	7.1
300	0.0
330	13.0

### CN(C)CN

C1-N2-C4-N5 angle (degrees)	torsional energy (kJ/mol)
0	29.8
30	14.6
60	0.6
90	4.9
120	13.2
150	3.5
180	0.9
210	3.5
240	13.2
270	4.9
300	0.6
330	14.6